# Proton affinities (computed, gas phase, 298.15 K, from a machine-learned potential, ±0.5 kcal/mol)

## COCN=CCNC(C)=O

ion formed: atom; proton affinity (kcal/mol)
COC[NH+]=CCNC(C)=O: N; 228.4
COCN=CCNC(C)=[OH+]: O; 220.5
C[OH+]CN=CCNC(C)=O: O; 209.6

## COCN=CCS(C)(=O)=O

COC[NH+]=CCS(C)(=O)=O: N; 219.8
C[OH+]CN=CCS(C)(=O)=O: O; 204.0

## COCN=CCSC

COC[NH+]=CCSC: N; 222.3
COCN=CC[SH+]C: S; 204.5
C[OH+]CN=CCSC: O; 195.2

## COCN=CCc1ccccc1

COC[NH+]=CCc1ccccc1: N; 229.2
C[OH+]CN=CCc1ccccc1: O; 200.3

## CS(=O)(=O)CC=NCBr

CS(=O)(=O)CC=[NH+]CBr: N; 212.6

## CS(=O)(=O)CC=NCC#N

CS(=O)(=O)CC=[NH+]CC#N: N; 209.2
CS(=O)(=O)CC=NCC#[NH+]: N; 188.6